## Electron affinities of radicals (computed, isolated molecules, 298.15 K, ±0.02 eV)

radical,anion,electron affinity (eV)
CC(C)(C)[C](O)C(=O)OCCl,CC(C)(C)[C-](O)C(=O)OCCl,1.705
CC(C)(C)C([O])C(=O)OCCl,CC(C)(C)C([O-])C(=O)OCCl,2.821
OOCC[S],OOCC[S-],2.629
CC(C)(C)CC([O])CS(C)(=O)=O,CC(C)(C)CC([O-])CS(C)(=O)=O,2.958
CC(C)(C)CC(O)[CH]S(C)(=O)=O,CC(C)(C)CC(O)[CH-]S(C)(=O)=O,2.422
[CH2]S(=O)(=O)CC(O)CC(C)(C)C,[CH2-]S(=O)(=O)CC(O)CC(C)(C)C,2.613
[O]B(O)COCOc1ccccc1,[O-]B(O)COCOc1ccccc1,3.503
[C]#CC1COC(C#C)C1,[C-]#CC1COC(C#C)C1,3.199
[C]#CC1CC(C#C)CO1,[C-]#CC1CC(C#C)CO1,3.296
CC(C)C(C)[CH]S(C)(=O)=O,CC(C)C(C)[CH-]S(C)(=O)=O,2.031
[CH2]S(=O)(=O)CC(C)C(C)C,[CH2-]S(=O)(=O)CC(C)C(C)C,2.272